# Computed enthalpies of isomers (gas phase, 298.15 K)

## C9H12O3 (±0.5 kcal/mol)

isomer	ΔH relative to the lowest isomer listed (kcal/mol)
CCCOC(=O)Cc1ccco1	5.6
CC(=O)O[C@H](C)Cc1ccco1	0.0
C#CC[C@H](C)OC(=O)C[C@@H]1CO1	57.3

## C7H11BrO (±0.19 kcal/mol)

isomer	ΔH relative to the lowest isomer listed (kcal/mol)
CC(=O)[C@H]1CCC[C@H]1Br	0.5
CC(=O)[C@H]1CCC[C@@H]1Br	0.0

## C8H7ClO3 (±0.5 kcal/mol)

isomer	ΔH relative to the lowest isomer listed (kcal/mol)
O=C1OC[C@H](c2ccco2)[C@H]1Cl	1.5
Clc1ccc([C@H]2OCOO2)cc1	60.2
O=C1OC[C@H](Cl)[C@H]1c1ccco1	0.0

## C17H16O (±0.3 kcal/mol)

isomer	ΔH relative to the lowest isomer listed (kcal/mol)
Cc1ccc(CC(=O)/C=C\c2ccccc2)cc1	4.1
Cc1ccc(CC(=O)/C=C/c2ccccc2)cc1	0.0

## C10H13N5O4 (±0.3 kcal/mol)

isomer	ΔH relative to the lowest isomer listed (kcal/mol)
NC(=O)[C@]1(C(=O)Nc2onnc2O)CC[C@@H]2N[C@@H]2C1	0.0
NC(=O)[C@]1(C(=O)Nc2onnc2O)CC[C@H]2N[C@H]2C1	0.9

## C5H5F3O2 (±0.2 kcal/mol)

isomer	ΔH relative to the lowest isomer listed (kcal/mol)
O=C1OC[C@H](C(F)F)[C@@H]1F	0.7
O=C1OC[C@H](C(F)F)[C@H]1F	0.0